Bond dissociation enthalpies (calculated, gas phase, 298.15 K, ±0.5 kcal/mol)

CC(=O)OC(C)c1ccc(F)cc1:

bond	radicals formed	bond dissociation enthalpy (kcal/mol)
C-O	CC([O])=O + C[CH]c1ccc(F)cc1	77.9
C-C	CC(=O)O[CH]c1ccc(F)cc1 + methyl radical, [CH3]	78.3
C-H	C[C](OC(C)=O)c1ccc(F)cc1 + hydrogen atom, [H]	92.7
C-C	methyl radical, [CH3] + CC(O[C]=O)c1ccc(F)cc1	93.9
C-H	[CH2]C(=O)OC(C)c1ccc(F)cc1 + hydrogen atom, [H]	98.6
C-O	acetyl radical, C[C]=O + CC([O])c1ccc(F)cc1	100.7
C-C	C[CH]OC(C)=O + Fc1cc[c]cc1	101.9
C-H	[CH2]C(OC(C)=O)c1ccc(F)cc1 + hydrogen atom, [H]	102.9
C-H	CC(=O)OC(C)c1[c]cc(F)cc1 + hydrogen atom, [H]	113.5
C-H	CC(=O)OC(C)c1c[c]c(F)cc1 + hydrogen atom, [H]	115.3
C-F	CC(=O)OC(C)c1cc[c]cc1 + fluorine atom, [F]	126.7

CC(C)(C)C1COC(C2CC2)C1:

bond	radicals formed	bond dissociation enthalpy (kcal/mol)
C-C	tert-butyl radical, C[C](C)C + [CH]1COC(C2CC2)C1	83.6
C-C	methyl radical, [CH3] + C[C](C)C1COC(C2CC2)C1	86.7
C-H	CC(C)(C)C1CO[C](C2CC2)C1 + hydrogen atom, [H]	91.9
C-H	CC(C)(C)C1[CH]OC(C2CC2)C1 + hydrogen atom, [H]	93.0
C-C	CC(C)(C)C1C[CH]OC1 + [CH]1CC1	95.1
C-H	CC(C)(C)[C]1COC(C2CC2)C1 + hydrogen atom, [H]	95.9
C-H	CC(C)(C)C1[CH]C(C2CC2)OC1 + hydrogen atom, [H]	98.1
C-H	[CH2]C(C)(C)C1COC(C2CC2)C1 + hydrogen atom, [H]	101.4
C-H	CC(C)(C)C1COC([C]2CC2)C1 + hydrogen atom, [H]	107.5
C-H	CC(C)(C)C1COC(C2[CH]C2)C1 + hydrogen atom, [H]	109.0

NCc1cncc(C(N)=O)c1:

bond	radicals formed	bond dissociation enthalpy (kcal/mol)
C-N	amino radical, [NH2] + [CH2]c1cncc(C(N)=O)c1	73.5
C-H	N[CH]c1cncc(C(N)=O)c1 + hydrogen atom, [H]	80.8
C-C	[CH2]N + NC(=O)c1c[c]cnc1	96.1
C-N	NCc1cncc([C]=O)c1 + amino radical, [NH2]	98.4
C-C	NCc1c[c]cnc1 + N[C]=O	100.2
N-H	[NH]Cc1cncc(C(N)=O)c1 + hydrogen atom, [H]	100.3
C-H	NCc1cn[c]c(C(N)=O)c1 + hydrogen atom, [H]	104.8
C-H	NCc1[c]ncc(C(N)=O)c1 + hydrogen atom, [H]	107.1
C-H	NCc1[c]c(C(N)=O)cnc1 + hydrogen atom, [H]	110.9
N-H	[NH]C(=O)c1cncc(CN)c1 + hydrogen atom, [H]	110.9

C=CC1CC(=O)N(C(C)(C)C)C1:

bond	radicals formed	bond dissociation enthalpy (kcal/mol)
C-H	C=C[C]1CC(=O)N(C(C)(C)C)C1 + hydrogen atom, [H]	83.2
C-C	C=CC1CC(=O)N([C](C)C)C1 + methyl radical, [CH3]	83.3
C-N	C=CC1C[N]C(=O)C1 + tert-butyl radical, C[C](C)C	91.2
C-H	C=CC1[CH]N(C(C)(C)C)C(=O)C1 + hydrogen atom, [H]	92.1
C-H	C=CC1[CH]C(=O)N(C(C)(C)C)C1 + hydrogen atom, [H]	95.5
C-C	vinyl radical, [CH]=C + CC(C)(C)N1C[CH]CC1=O	99.0
C-H	[CH2]C(C)(C)N1CC(C=C)CC1=O + hydrogen atom, [H]	102.7
C-H	C=[C]C1CC(=O)N(C(C)(C)C)C1 + hydrogen atom, [H]	108.4
C-H	[CH]=CC1CC(=O)N(C(C)(C)C)C1 + hydrogen atom, [H]	111.3

COC(=O)c1ccc2nc(F)[nH]c2c1:

bond	radicals formed	bond dissociation enthalpy (kcal/mol)
C-O	methyl radical, [CH3] + [O]C(=O)c1ccc2nc(F)[nH]c2c1	87.6
N-H	COC(=O)c1ccc2c(c1)[N]C(F)=N2 + hydrogen atom, [H]	97.1
C-H	[CH2]OC(=O)c1ccc2nc(F)[nH]c2c1 + hydrogen atom, [H]	99.2
C-O	methoxy radical, C[O] + O=[C]c1ccc2nc(F)[nH]c2c1	100.6
C-C	CO[C]=O + Fc1nc2cc[c]cc2[nH]1	109.0
C-H	COC(=O)c1[c]cc2nc(F)[nH]c2c1 + hydrogen atom, [H]	114.1
C-H	COC(=O)c1[c]c2[nH]c(F)nc2cc1 + hydrogen atom, [H]	115.1
C-H	COC(=O)c1c[c]c2nc(F)[nH]c2c1 + hydrogen atom, [H]	115.1
C-F	COC(=O)c1ccc2n[c][nH]c2c1 + fluorine atom, [F]	130.0

CC1CCN(CN)C1:

bond	radicals formed	bond dissociation enthalpy (kcal/mol)
C-N	CC1CC[N]C1 + [CH2]N	73.5
C-N	[CH2]N1CCC(C)C1 + amino radical, [NH2]	79.9
C-C	methyl radical, [CH3] + NCN1C[CH]CC1	87.2
C-H	CC1C[CH]N(CN)C1 + hydrogen atom, [H]	90.1
C-H	CC1[CH]N(CN)CC1 + hydrogen atom, [H]	90.2
C-H	CC1CCN([CH]N)C1 + hydrogen atom, [H]	92.1
C-H	C[C]1CCN(CN)C1 + hydrogen atom, [H]	95.7
C-H	CC1[CH]CN(CN)C1 + hydrogen atom, [H]	97.7
N-H	CC1CCN(C[NH])C1 + hydrogen atom, [H]	100.9
C-H	[CH2]C1CCN(CN)C1 + hydrogen atom, [H]	101.5

O=C(C=CCCl)CC(F)(F)F:

bond	radicals formed	bond dissociation enthalpy (kcal/mol)
C-Cl	[CH2]C=CC(=O)CC(F)(F)F + chlorine atom, [Cl]	65.2
C-H	O=C(C=C[CH]Cl)CC(F)(F)F + hydrogen atom, [H]	80.3
C-C	O=[C]C=CCCl + [CH2]C(F)(F)F	83.2
C-C	[CH2]C(=O)C=CCCl + F[C](F)F	91.1
C-C	O=[C]CC(F)(F)F + [CH]=CCCl	96.8
C-H	O=C([CH]C(F)(F)F)C=CCCl + hydrogen atom, [H]	97.7
C-C	[CH]=CC(=O)CC(F)(F)F + [CH2]Cl	99.1
C-H	O=C(C=[C]CCl)CC(F)(F)F + hydrogen atom, [H]	108.0
C-H	O=C([C]=CCCl)CC(F)(F)F + hydrogen atom, [H]	109.8
C-F	O=C(C=CCCl)C[C](F)F + fluorine atom, [F]	126.4

N#Cc1ccc(-c2cccc(CS)c2)cc1:

bond	radicals formed	bond dissociation enthalpy (kcal/mol)
C-S	[CH2]c1cccc(-c2ccc(C#N)cc2)c1 + sulfanyl radical, [SH]	62.6
C-H	N#Cc1ccc(-c2cccc([CH]S)c2)cc1 + hydrogen atom, [H]	84.1
S-H	N#Cc1ccc(-c2cccc(C[S])c2)cc1 + hydrogen atom, [H]	87.6
C-C	N#Cc1ccc(-c2c[c]ccc2)cc1 + [CH2]S	96.7
C-H	N#Cc1ccc(-c2[c]c(CS)ccc2)cc1 + hydrogen atom, [H]	112.9
C-H	N#Cc1ccc(-c2c[c]cc(CS)c2)cc1 + hydrogen atom, [H]	112.9
C-H	N#Cc1ccc(-c2[c]ccc(CS)c2)cc1 + hydrogen atom, [H]	112.9
C-H	N#Cc1c[c]c(-c2cccc(CS)c2)cc1 + hydrogen atom, [H]	113.2
C-H	N#Cc1ccc(-c2cc[c]c(CS)c2)cc1 + hydrogen atom, [H]	113.2
C-H	N#Cc1[c]cc(-c2cccc(CS)c2)cc1 + hydrogen atom, [H]	114.4
C-C	N#Cc1cc[c]cc1 + SCc1c[c]ccc1	118.9
C-C	[C]#N + SCc1cccc(-c2cc[c]cc2)c1	134.2